## Computed enthalpies of isomers (gas phase, 298.15 K)

### C5H12N2 (±1.4 kJ/mol)

| isomer | ΔH relative to the lowest isomer listed (kJ/mol) |
| --- | --- |
| CC(C)CC(=N)N | 0.0 |
| CC(C)C/N=C/N | 28.3 |
| CC(C)/C=N/CN | 64.8 |
| CCC/C=N/CN | 70.7 |
| CC/N=C/CCN | 73.9 |
| CC/C=N/CCN | 75.2 |
| CCC/N=C/CN | 79.4 |
| C=CC[C@@H](N)CN | 85.4 |
| C/C=C/N(C)CN | 102.4 |
| CC(C)(C)/C=N/N | 107.9 |
| C/C=N/CN(C)C | 115.6 |
| C=CN(C)CCN | 118.8 |

### C4H8ClNO4 (±1.9 kJ/mol)

| isomer | ΔH relative to the lowest isomer listed (kJ/mol) |
| --- | --- |
| O=[N+]([O-])C[C@@H](O)[C@@H](O)CCl | 0.0 |
| CO[C@@](O)(CCl)C[N+](=O)[O-] | 23.8 |
| O=[N+]([O-])COCOCCCl | 78.0 |

### C11H20O (±0.9 kJ/mol)

| isomer | ΔH relative to the lowest isomer listed (kJ/mol) |
| --- | --- |
| CO[C@@H]1CC[C@H]2CCCC[C@@H]2C1 | 0.0 |
| CO[C@@H]1CC[C@@H]2CCCC[C@H]2C1 | 0.5 |
| CO[C@@H]1CC[C@@H]2CCCC[C@@H]2C1 | 13.9 |
| CO[C@@H]1CC[C@H]2CCCC[C@H]2C1 | 35.8 |